Relaxed molecules: calculated positions (Å); atoms in the order of the SMILES, hydrogens last

C/N=C(\C=O)C[S@](C)=O:

{"atoms": ["C", "N", "C", "C", "O", "C", "S", "C", "O", "H", "H", "H", "H", "H", "H", "H", "H", "H"],
 "positions": [[-1.296, 1.701, 1.26], [-0.899, 0.345, 0.916], [-0.734, 0.019, -0.303], [-0.865, 0.938, -1.494], [-1.401, 0.567, -2.51], [-0.329, -1.38, -0.646], [1.469, -1.36, -0.97], [1.991, -1.291, 0.744], [1.739, -0.015, -1.546], [-2.155, 1.638, 1.926], [-0.486, 2.165, 1.822], [-1.56, 2.34, 0.418], [-0.445, 1.949, -1.398], [-0.8, -1.697, -1.574], [-0.545, -2.074, 0.162], [1.798, -2.256, 1.21], [3.059, -1.092, 0.723], [1.456, -0.497, 1.259]]}

FC(F)(F)[C@H]1O[C@@H]1c1ccncc1:

{"atoms": ["F", "C", "F", "F", "C", "O", "C", "C", "C", "C", "N", "C", "C", "H", "H", "H", "H", "H", "H"],
 "positions": [[-0.702, 3.251, -1.539], [-1.662, 2.333, -1.389], [-2.769, 2.966, -0.996], [-1.904, 1.791, -2.579], [-1.234, 1.315, -0.37], [-2.004, 0.133, -0.331], [-0.65, 0.036, -0.788], [0.307, -0.676, 0.092], [1.542, -1.078, -0.401], [2.429, -1.716, 0.458], [2.161, -1.977, 1.74], [0.965, -1.594, 2.196], [0.011, -0.946, 1.423], [-0.96, 1.743, 0.587], [-0.558, -0.149, -1.851], [1.816, -0.902, -1.433], [3.4, -2.034, 0.101], [0.76, -1.821, 3.234], [-0.948, -0.672, 1.841]]}

COc1ccc(/C=C\OCC(=O)O)cc1:

{"atoms": ["C", "O", "C", "C", "C", "C", "C", "C", "O", "C", "C", "O", "O", "C", "C", "H", "H", "H", "H", "H", "H", "H", "H", "H", "H", "H", "H"],
 "positions": [[-2.376, -3.304, 2.715], [-1.108, -3.608, 2.172], [-0.481, -2.617, 1.482], [-0.994, -1.337, 1.297], [-0.271, -0.395, 0.569], [0.971, -0.706, 0.011], [1.78, 0.227, -0.771], [1.545, 1.503, -1.09], [0.441, 2.194, -0.676], [0.363, 3.508, -1.148], [-0.017, 3.578, -2.612], [-0.142, 2.645, -3.353], [-0.187, 4.863, -2.981], [1.466, -2.004, 0.212], [0.759, -2.946, 0.933], [-2.311, -2.496, 3.446], [-3.084, -3.027, 1.932], [-2.717, -4.21, 3.206], [-1.951, -1.057, 1.711], [-0.687, 0.591, 0.432], [2.708, -0.167, -1.164], [2.242, 2.062, -1.701], [1.305, 4.047, -1.013], [-0.399, 4.021, -0.567], [-0.419, 4.854, -3.918], [2.425, -2.273, -0.21], [1.144, -3.944, 1.084]]}

CS(=O)(=O)c1ccc(N=[N+]=[N-])cc1:

{"atoms": ["C", "S", "O", "O", "C", "C", "C", "C", "N", "N", "N", "C", "C", "H", "H", "H", "H", "H", "H", "H"],
 "positions": [[-1.698, 2.036, -1.71], [-0.577, 0.777, -2.24], [-1.349, -0.25, -2.874], [0.502, 1.42, -2.93], [0.056, 0.125, -0.73], [-0.588, -0.948, -0.127], [-0.094, -1.464, 1.062], [1.046, -0.9, 1.635], [1.625, -1.361, 2.841], [1.058, -2.319, 3.38], [0.63, -3.187, 3.966], [1.695, 0.171, 1.021], [1.2, 0.684, -0.166], [-2.128, 2.455, -2.617], [-1.147, 2.795, -1.161], [-2.473, 1.585, -1.095], [-1.457, -1.384, -0.6], [-0.588, -2.304, 1.534], [2.585, 0.576, 1.479], [1.702, 1.496, -0.671]]}

CN(C)/C=C\[C@H]1C[C@H]1CN:

{"atoms": ["C", "N", "C", "C", "C", "C", "C", "C", "C", "N", "H", "H", "H", "H", "H", "H", "H", "H", "H", "H", "H", "H", "H", "H", "H", "H"],
 "positions": [[-2.611, -1.764, -0.527], [-1.341, -1.087, -0.329], [-0.216, -1.902, -0.758], [-1.356, 0.258, -0.698], [-0.341, 1.109, -0.934], [1.124, 0.861, -0.877], [2.039, 1.998, -0.513], [1.861, 0.86, 0.45], [1.109, 1.083, 1.73], [0.534, -0.174, 2.211], [-2.601, -2.712, 0.009], [-3.419, -1.155, -0.13], [-2.813, -1.967, -1.587], [-0.347, -2.905, -0.359], [-0.157, -1.962, -1.852], [0.715, -1.503, -0.37], [-2.359, 0.666, -0.742], [-0.651, 2.123, -1.155], [1.524, 0.175, -1.612], [2.978, 2.094, -1.038], [1.564, 2.935, -0.254], [2.678, 0.155, 0.53], [0.363, 1.869, 1.569], [1.805, 1.446, 2.49], [-0.233, -0.454, 1.61], [0.149, -0.047, 3.137]]}

OC[C@H]1C=C1OC(F)(F)F:

{"atoms": ["O", "C", "C", "C", "C", "O", "C", "F", "F", "F", "H", "H", "H", "H", "H"],
 "positions": [[-1.211, 1.044, -2.472], [-0.148, 1.405, -1.605], [0.59, 0.203, -1.074], [1.35, 0.283, 0.267], [0.252, -0.389, 0.23], [-0.682, -1.166, 0.825], [-0.439, -1.454, 2.138], [0.693, -2.127, 2.291], [-0.363, -0.356, 2.877], [-1.44, -2.192, 2.565], [-1.838, 0.517, -1.971], [0.521, 2.018, -2.209], [-0.503, 2.013, -0.767], [0.988, -0.445, -1.853], [2.228, 0.647, 0.762]]}

CC(=O)C/C=C/C(=O)OCc1ccc(N)cc1:

{"atoms": ["C", "C", "O", "C", "C", "C", "C", "O", "O", "C", "C", "C", "C", "C", "N", "C", "C", "H", "H", "H", "H", "H", "H", "H", "H", "H", "H", "H", "H", "H", "H", "H"],
 "positions": [[3.528, 0.957, 2.319], [4.093, 2.128, 1.561], [4.65, 3.048, 2.115], [3.933, 2.105, 0.045], [2.496, 2.044, -0.363], [1.947, 1.035, -1.04], [0.506, 1.052, -1.374], [-0.269, 1.926, -1.066], [0.173, -0.046, -2.071], [-1.231, -0.173, -2.41], [-2.003, -0.84, -1.315], [-2.61, -0.097, -0.302], [-3.306, -0.725, 0.719], [-3.417, -2.117, 0.752], [-4.069, -2.751, 1.81], [-2.812, -2.864, -0.26], [-2.117, -2.228, -1.278], [3.919, 0.022, 1.915], [3.777, 1.045, 3.371], [2.446, 0.926, 2.194], [4.465, 1.235, -0.345], [4.404, 3.009, -0.338], [1.856, 2.871, -0.077], [2.52, 0.176, -1.363], [-1.228, -0.782, -3.31], [-1.624, 0.816, -2.631], [-2.524, 0.981, -0.313], [-3.769, -0.136, 1.501], [-4.762, -2.185, 2.27], [-4.428, -3.665, 1.589], [-2.889, -3.944, -0.246], [-1.656, -2.821, -2.057]]}

CC(C)(C)C(=O)CC(=O)CCO:

{"atoms": ["C", "C", "C", "C", "C", "O", "C", "C", "O", "C", "C", "O", "H", "H", "H", "H", "H", "H", "H", "H", "H", "H", "H", "H", "H", "H", "H", "H"],
 "positions": [[-0.907, -1.171, -1.592], [-1.471, 0.197, -1.198], [-2.928, 0.061, -0.779], [-1.361, 1.167, -2.38], [-0.662, 0.752, -0.034], [-1.165, 1.045, 1.029], [0.848, 0.931, -0.22], [1.583, -0.08, 0.645], [2.023, -1.102, 0.158], [1.718, 0.248, 2.108], [2.254, -0.914, 2.923], [3.568, -1.274, 2.548], [0.144, -1.124, -1.874], [-1.471, -1.557, -2.441], [-1.001, -1.884, -0.772], [-3.508, -0.341, -1.61], [-3.347, 1.025, -0.494], [-3.029, -0.608, 0.073], [-1.714, 2.162, -2.107], [-0.341, 1.25, -2.753], [-1.983, 0.801, -3.198], [1.088, 1.94, 0.113], [1.157, 0.789, -1.25], [2.39, 1.108, 2.187], [0.741, 0.581, 2.468], [2.297, -0.634, 3.973], [1.576, -1.768, 2.833], [3.505, -1.601, 1.646]]}